# Clusters of 2 molecules of methanol (±0.005 eV), calculated

| hydrogen bonds | shape | relative energy (eV) |
| --- | --- | --- |
| 1 | long | 0.00 |
| 1 | long | 0.00 |
| 1 | long | 0.01 |
| 1 | long | 0.01 |
| 1 | long | 0.02 |
| 0 | long | 0.18 |
| 0 | long | 0.19 |
| 0 | long | 0.20 |
| 0 | long | 0.23 |

Lowest (Å):
C (0.46, 2.10, 0.36); O (-0.26, 0.98, 0.80); C (0.39, -2.00, -0.79); O (-0.40, -0.94, -1.30); H (1.43, 1.82, -0.07); H (0.64, 2.74, 1.22); H (-0.09, 2.68, -0.39); H (-0.42, 0.41, 0.04); H (-0.14, -2.55, -0.00); H (1.27, -1.55, -0.35); H (0.69, -2.69, -1.57); H (-1.21, -1.30, -1.67)